Computed electron affinities of radicals (isolated molecules, 298.15 K, ±0.02 eV)

| radical | anion | electron affinity (eV) |
| --- | --- | --- |
| CO[C](N)C(=O)NCC(C)(C)C | CO[C-](N)C(=O)NCC(C)(C)C | 0.900 |
| COC([NH])C(=O)NCC(C)(C)C | COC([NH-])C(=O)NCC(C)(C)C | 1.860 |
| COC(N)C(=O)[N]CC(C)(C)C | COC(N)C(=O)[N-]CC(C)(C)C | 3.016 |